# Bond strengths (computed, isolated molecules, 298.15 K, some bonds left out, ±2 kJ/mol)

## CC(CCF)OC(=O)Cc1ccncc1

bond: radicals formed | bond dissociation enthalpy (kJ/mol)
- C-H: CC(CCF)OC(=O)Cc1[c]cncc1 + hydrogen atom, [H] | 472.9
- C-F: [CH2]CC(C)OC(=O)Cc1ccncc1 + fluorine atom, [F] | 470.3
- C-H: CC(CCF)OC(=O)Cc1c[c]ncc1 + hydrogen atom, [H] | 447.7
- C-H: [CH2]C(CCF)OC(=O)Cc1ccncc1 + hydrogen atom, [H] | 429.9
- C-H: CC([CH]CF)OC(=O)Cc1ccncc1 + hydrogen atom, [H] | 422.2
- C-O: CC([O])CCF + O=[C]Cc1ccncc1 | 419.5
- C-H: C[C](CCF)OC(=O)Cc1ccncc1 + hydrogen atom, [H] | 414.9
- C-H: CC(C[CH]F)OC(=O)Cc1ccncc1 + hydrogen atom, [H] | 413.8
- C-C: [CH2]C(=O)OC(C)CCF + [c]1ccncc1 | 407.8
- C-C: [CH2]C(C)OC(=O)Cc1ccncc1 + [CH2]F | 387.9
- C-O: C[CH]CCF + [O]C(=O)Cc1ccncc1 | 381.1
- C-C: methyl radical, [CH3] + O=C(Cc1ccncc1)O[CH]CCF | 377.0
- C-C: C[CH]OC(=O)Cc1ccncc1 + [CH2]CF | 375.7
- C-H: CC(CCF)OC(=O)[CH]c1ccncc1 + hydrogen atom, [H] | 361.3
- C-C: CC(CCF)O[C]=O + [CH2]c1ccncc1 | 335.1

## CC(CCO)OC(=O)Cc1cccs1

- C-H: CC(CCO)OC(=O)Cc1cc[c]s1 + hydrogen atom, [H] | 492.3
- C-H: CC(CCO)OC(=O)Cc1[c]ccs1 + hydrogen atom, [H] | 484.3
- C-H: CC(CCO)OC(=O)Cc1c[c]cs1 + hydrogen atom, [H] | 483.6
- O-H: CC(CC[O])OC(=O)Cc1cccs1 + hydrogen atom, [H] | 451.9
- C-C: [CH2]C(=O)OC(C)CCO + [c]1cccs1 | 431.4
- C-H: [CH2]C(CCO)OC(=O)Cc1cccs1 + hydrogen atom, [H] | 431.2
- C-O: CC([O])CCO + O=[C]Cc1cccs1 | 430.0
- C-H: CC([CH]CO)OC(=O)Cc1cccs1 + hydrogen atom, [H] | 422.8
- C-H: C[C](CCO)OC(=O)Cc1cccs1 + hydrogen atom, [H] | 418.5
- C-O: [CH2]CC(C)OC(=O)Cc1cccs1 + hydroxyl radical, [OH] | 406.6
- C-H: CC(C[CH]O)OC(=O)Cc1cccs1 + hydrogen atom, [H] | 400.2
- C-O: C[CH]CCO + [O]C(=O)Cc1cccs1 | 393.6
- C-C: C[CH]OC(=O)Cc1cccs1 + [CH2]CO | 388.8
- C-C: methyl radical, [CH3] + O=C(Cc1cccs1)O[CH]CCO | 385.0
- C-C: [CH2]C(C)OC(=O)Cc1cccs1 + [CH2]O | 379.6
- C-H: CC(CCO)OC(=O)[CH]c1cccs1 + hydrogen atom, [H] | 335.0
- C-C: CC(CCO)O[C]=O + [CH2]c1cccs1 | 326.9

## CC(CCc1ccccc1)OC(=O)CBr

- C-H: CC(CCc1cc[c]cc1)OC(=O)CBr + hydrogen atom, [H] | 472.3
- C-H: CC(CCc1c[c]ccc1)OC(=O)CBr + hydrogen atom, [H] | 470.4
- C-H: CC(CCc1[c]cccc1)OC(=O)CBr + hydrogen atom, [H] | 469.8
- C-C: [CH2]CC(C)OC(=O)CBr + phenyl radical, [c]1ccccc1 | 436.7
- C-H: [CH2]C(CCc1ccccc1)OC(=O)CBr + hydrogen atom, [H] | 430.8
- C-O: CC([O])CCc1ccccc1 + O=[C]CBr | 419.9
- C-H: CC([CH]Cc1ccccc1)OC(=O)CBr + hydrogen atom, [H] | 419.5
- C-H: C[C](CCc1ccccc1)OC(=O)CBr + hydrogen atom, [H] | 415.1
- C-H: CC(CCc1ccccc1)OC(=O)[CH]Br + hydrogen atom, [H] | 396.7
- C-O: C[CH]CCc1ccccc1 + [O]C(=O)CBr | 392.1
- C-C: C[CH]OC(=O)CBr + [CH2]Cc1ccccc1 | 384.1
- C-C: methyl radical, [CH3] + O=C(CBr)O[CH]CCc1ccccc1 | 380.3
- C-C: CC(CCc1ccccc1)O[C]=O + [CH2]Br | 374.8
- C-H: CC(C[CH]c1ccccc1)OC(=O)CBr + hydrogen atom, [H] | 370.0
- C-C: [CH2]C(C)OC(=O)CBr + benzyl radical, [CH2]c1ccccc1 | 336.4
- C-Br: [CH2]C(=O)OC(C)CCc1ccccc1 + bromine atom, [Br] | 273.9

## CC(CCl)OC(=O)CN

- C-H: [CH2]C(CCl)OC(=O)CN + hydrogen atom, [H] | 432.0
- N-H: CC(CCl)OC(=O)C[NH] + hydrogen atom, [H] | 421.0
- C-O: CC([O])CCl + NC[C]=O | 418.3
- C-H: CC([CH]Cl)OC(=O)CN + hydrogen atom, [H] | 411.3
- C-H: C[C](CCl)OC(=O)CN + hydrogen atom, [H] | 408.1
- C-C: methyl radical, [CH3] + NCC(=O)O[CH]CCl | 370.3
- C-C: C[CH]OC(=O)CN + [CH2]Cl | 364.4
- C-C: CC(CCl)O[C]=O + [CH2]N | 363.0
- C-Cl: [CH2]C(C)OC(=O)CN + chlorine atom, [Cl] | 354.1
- C-N: [CH2]C(=O)OC(C)CCl + amino radical, [NH2] | 344.7
- C-H: CC(CCl)OC(=O)[CH]N + hydrogen atom, [H] | 336.2